Proton affinities, computed (gas phase, 298.15 K, ±0.02 eV):

**COC(=O)c1oc(SC)cc1C(N)=O**

| ion formed | atom | proton affinity (eV) |
| --- | --- | --- |
| COC(=O)c1oc(SC)cc1C(N)=[OH+] | O | 9.694 |
| COC(=O)c1oc([SH+]C)cc1C(N)=O | S | 8.294 |

**COc1cc(C#N)c(C(C)(C)C)o1**

| ion formed | atom | proton affinity (eV) |
| --- | --- | --- |
| COc1cc(C#[NH+])c(C(C)(C)C)o1 | N | 8.699 |
| C[OH+]c1cc(C#N)c(C(C)(C)C)o1 | O | 7.443 |

**COc1cc(C(=O)O)oc1C(C)=O**

| ion formed | atom | proton affinity (eV) |
| --- | --- | --- |
| COc1cc(C(O)=[OH+])oc1C(C)=O | O | 8.683 |